## Geometry and vibrations of FC(F)[C@H]1CC[C@H](Oc2ccccc2)C1, C12H14F2O (calculated, isolated molecules, Å, at the energy minimum)

29
FC(F)[C@H]1CC[C@H](Oc2ccccc2)C1 C12H14F2O
C -0.476 0.958 0.443
C -1.045 -1.002 1.781
H -0.580 -0.632 -3.156
H 0.072 1.901 0.423
H 1.954 1.270 -0.275
C -1.897 1.117 0.948
H -1.933 -1.866 3.577
C 1.490 -0.417 -3.718
C -2.326 -0.319 1.252
H 3.861 1.022 -1.786
H -0.926 -1.992 1.341
H 1.357 -0.892 -4.680
C 1.807 0.802 -1.235
C 0.401 -0.278 -2.873
F 0.044 -1.739 3.739
H 0.947 -0.624 0.925
H -2.652 -0.808 0.337
F -1.291 -0.018 3.913
C 0.555 0.334 -1.628
C 0.130 -0.078 1.389
H -3.146 -0.365 1.968
C -1.119 -1.210 3.269
C 2.746 0.049 -3.336
H -2.533 1.619 0.223
H 0.525 0.428 2.271
C 2.893 0.656 -2.098
H 3.595 -0.061 -3.995
O -0.581 0.438 -0.883
H -1.873 1.706 1.865

Frequencies (harmonic, cm-1): 23, 59, 66, 72, 118, 163, 195, 248, 252, 327, 376, 412, 420, 458, 517, 522, 584, 621, 653, 684, 704, 730, 765, 804, 833, 853, 863, 900, 920, 938, 957, 978, 991, 996, 1012, 1018, 1045, 1058, 1077, 1099, 1108, 1132, 1166, 1170, 1193, 1200, 1234, 1236, 1274, 1286, 1319, 1325, 1337, 1352, 1356, 1364, 1381, 1393, 1409, 1423, 1481, 1489, 1492, 1506, 1532, 1635, 1652, 3060, 3066, 3068, 3078, 3084, 3097, 3117, 3131, 3134, 3183, 3190, 3203, 3211, 3221
Zero-point energy: 151.0 kcal/mol
Entropy at 298.15 K (vibrations below 60 cm^-1 counted as 60): 477.5 J/(mol K)
Rotational constants (GHz): 1.392, 0.286, 0.266